## Reaction enthalpies from bond strengths (computed, gas phase, 298.15 K, bond dissociation enthalpies in kcal/mol, machine-learned potential, ±0.5 kcal/mol)

NC(=O)C(CO)CO + chloromethane (CCl) → CC(CO)C(N)=O + OCCl: ΔH -0.6 kcal/mol
  broken: C-C in NC(=O)C(CO)CO 84.0, C-Cl in chloromethane (CCl) 83.6
  formed: C-C in CC(CO)C(N)=O 85.0, C-Cl in OCCl 83.2

OCC(CO)C1CO1 + chlorine (ClCl) → OCCl + OCC(Cl)C1CO1: ΔH -23.9 kcal/mol
  broken: C-C in OCC(CO)C1CO1 85.2, Cl-Cl in chlorine (ClCl) 57.8
  formed: C-Cl in OCCl 83.2, C-Cl in OCC(Cl)C1CO1 83.7

C#CCC(Cl)CO + methane (C) → C#CCC(C)CO + hydrogen chloride (Cl): ΔH -1.9 kcal/mol
  broken: C-Cl in C#CCC(Cl)CO 86.9, C-H in methane (C) 104.7
  formed: C-C in C#CCC(C)CO 90.5, Cl-H in hydrogen chloride (Cl) 103.0